**Torsional profiles (calculated, gas phase, the rest relaxed at each angle, atoms numbered as in the SMILES, hydrogens last, from a machine-learned potential, ±0.4 kJ/mol)**

COC[C@@H]1COCO1

C1-O2-C3-C4 angle (degrees): relative energy (kJ/mol)
- -165: 1.4
- -150: 4.4
- -135: 7.5
- -120: 8.8
- -105: 7.7
- -90: 6.0
- -75: 6.5
- -60: 9.1
- -45: 14.1
- -30: 21.0
- -15: 28.0
- 0: 32.6
- 15: 31.6
- 30: 25.6
- 45: 18.3
- 60: 13.3
- 75: 12.5
- 90: 13.6
- 105: 13.3
- 120: 10.2
- 135: 7.5
- 150: 4.2
- 165: 1.1
- 180: 0.0

CS(=O)(=O)c1nccc([SiH3])n1

C1-S2-C5-N6 angle (degrees): relative energy (kJ/mol)
- -165: 0.7
- -150: 2.1
- -135: 3.7
- -120: 5.8
- -105: 7.9
- -90: 8.9
- -75: 7.8
- -60: 5.3
- -45: 3.0
- -30: 1.5
- -15: 0.4
- 0: 0.0
- 15: 0.4
- 30: 1.5
- 45: 3.0
- 60: 5.3
- 75: 7.8
- 90: 8.9
- 105: 7.9
- 120: 5.8
- 135: 3.7
- 150: 2.1
- 165: 0.7
- 180: 0.1